## Computed conformers (isolated molecules, atoms numbered as in the SMILES, hydrogens last, machine-learned potential, ±0.1 kcal/mol)

### Cc1ccc2ccc(Cc3ccccc3)cc2n1

{"conformer": "1", "shape": "C7-C8-C9-C10 59°; C8-C9-C10-C11 57°", "energy_above_the_lowest_kcal_per_mol": 0.00}
{"conformer": "2", "shape": "C7-C8-C9-C10 61°; C8-C9-C10-C11 -122°", "energy_above_the_lowest_kcal_per_mol": 0.01}
{"conformer": "3", "shape": "C7-C8-C9-C10 -53°; C8-C9-C10-C11 121°", "energy_above_the_lowest_kcal_per_mol": 0.04}
{"conformer": "4", "shape": "C7-C8-C9-C10 -68°; C8-C9-C10-C11 108°", "energy_above_the_lowest_kcal_per_mol": 0.16}

### Cc1ccc2ccc(Cc3ccccc3)nc2c1

{"conformer": "1", "shape": "C7-C8-C9-C10 67°; C8-C9-C10-C11 61°", "energy_above_the_lowest_kcal_per_mol": 0.00}
{"conformer": "2", "shape": "C7-C8-C9-C10 79°; C8-C9-C10-C11 58°", "energy_above_the_lowest_kcal_per_mol": 0.03}
{"conformer": "3", "shape": "C7-C8-C9-C10 81°; C8-C9-C10-C11 -112°", "energy_above_the_lowest_kcal_per_mol": 0.05}
{"conformer": "4", "shape": "C7-C8-C9-C10 50°; C8-C9-C10-C11 63°", "energy_above_the_lowest_kcal_per_mol": 0.14}
{"conformer": "5", "shape": "C7-C8-C9-C10 -22°; C8-C9-C10-C11 -75°", "energy_above_the_lowest_kcal_per_mol": 0.53}

### Clc1ccc2ccc(Cc3ccccc3)nc2c1

{"conformer": "1", "shape": "C7-C8-C9-C10 -73°; C8-C9-C10-C11 118°", "energy_above_the_lowest_kcal_per_mol": 0.00}
{"conformer": "2", "shape": "C7-C8-C9-C10 -66°; C8-C9-C10-C11 -63°", "energy_above_the_lowest_kcal_per_mol": 0.00}
{"conformer": "3", "shape": "C7-C8-C9-C10 -75°; C8-C9-C10-C11 119°", "energy_above_the_lowest_kcal_per_mol": 0.01}

### FC(F)(F)c1ccc2ccc(Br)cc2n1

{"conformer": "1", "shape": "F1-C2-C5-C6 -1°", "energy_above_the_lowest_kcal_per_mol": 0.00}
{"conformer": "2", "shape": "F1-C2-C5-C6 47°", "energy_above_the_lowest_kcal_per_mol": 0.19}

### Fc1ccc2ccc(Cc3ccccc3)nc2c1

{"conformer": "1", "shape": "C7-C8-C9-C10 -68°; C8-C9-C10-C11 -63°", "energy_above_the_lowest_kcal_per_mol": 0.00}
{"conformer": "2", "shape": "C7-C8-C9-C10 -74°; C8-C9-C10-C11 119°", "energy_above_the_lowest_kcal_per_mol": 0.01}
{"conformer": "3", "shape": "C7-C8-C9-C10 -81°; C8-C9-C10-C11 116°", "energy_above_the_lowest_kcal_per_mol": 0.05}
{"conformer": "4", "shape": "C7-C8-C9-C10 80°; C8-C9-C10-C11 69°", "energy_above_the_lowest_kcal_per_mol": 0.07}

### Fc1ccc2ccc(S)cc2n1

{"conformer": "1", "shape": "C7-C8-S9-H17 -180°", "energy_above_the_lowest_kcal_per_mol": 0.00}
{"conformer": "2", "shape": "C7-C8-S9-H17 1°", "energy_above_the_lowest_kcal_per_mol": 0.32}